Tautomeric equilibria (calculated, isolated molecules, 298.15 K, machine-learned potential, ±0.4 kcal/mol)

tautomer A: tautomer B; ΔH (A to B) (kcal/mol); ΔG (A to B) (kcal/mol)
CC(=O)OOCCO: C=C(O)OOCCO; 26.9; 27.0
CC(=O)OOCCl: C=C(O)OOCCl; 25.4; 25.7
CC(=O)OOCO: C=C(O)OOCO; 23.3; 24.3
CC(=O)OOCOC(F)(F)F: C=C(O)OOCOC(F)(F)F; 24.1; 24.7
CC(=O)OOCP(C)C: C=C(O)OOCP(C)C; 23.7; 24.3
CC(=O)OOCS(C)=O: C=C(O)OOCS(C)=O; 19.0; 19.6
CC(=O)OOCc1ccc(C#N)cc1: C=C(O)OOCc1ccc(C#N)cc1; 24.7; 25.1
CC(=O)OOCc1ccc(F)cc1: C=C(O)OOCc1ccc(F)cc1; 23.7; 24.4